Reaction enthalpies from bond strengths (computed, isolated molecules, 298.15 K, bond dissociation enthalpies in kcal/mol, ±0.5 kcal/mol):

CC(=O)OC(C)CC(C)(C)C + Br → CC(=O)OC(C)CBr + CC(C)C
Broken: C-C in CC(=O)OC(C)CC(C)(C)C 86.5, Br-H in Br 87.2
Formed: C-Br in CC(=O)OC(C)CBr 71.3, C-H in CC(C)C 96.8
ΔH = 173.7 - 168.1 = 5.6 kcal/mol

CCC(C)CC(N)=O + Cl → CC(Cl)C(C)CC(N)=O + [H][H]
Broken: C-H in CCC(C)CC(N)=O 98.6, Cl-H in Cl 103.0
Formed: C-Cl in CC(Cl)C(C)CC(N)=O 86.4, H-H in [H][H] 104.1
ΔH = 201.6 - 190.5 = 11.1 kcal/mol

C#Cc1ncco1 + ClCl → C#Cc1nc(Cl)co1 + Cl
Broken: C-H in C#Cc1ncco1 119.2, Cl-Cl in ClCl 57.8
Formed: C-Cl in C#Cc1nc(Cl)co1 99.9, H-Cl in Cl 103.0
ΔH = 177.0 - 202.9 = -25.9 kcal/mol